**Computed conformers (gas phase, atoms numbered as in the SMILES, hydrogens last, machine-learned potential, ±0.4 kJ/mol)**

CS[C@@H]1CC[C@@H]2S[C@@H](S(=O)(=O)NC3CCCCC3)OC[C@]2(C)CC1:

conformer	shape	ΔE (kJ/mol)
1	C1-S2-C3-C4 -71°; S7-C8-S9-O10 -164°; C8-S9-N12-C13 -63°; S9-N12-C13-C14 174°; C5 on C6 axial; S9 on C8 equatorial; C22 on C21 axial; C23 on C21 equatorial; N12 on C13 axial	0.00
2	C1-S2-C3-C4 -70°; S7-C8-S9-O10 -76°; C8-S9-N12-C13 64°; S9-N12-C13-C14 -149°	5.76
3	C1-S2-C3-C4 -176°; S7-C8-S9-O10 59°; C8-S9-N12-C13 71°; S9-N12-C13-C14 135°; C5 on C6 axial; S9 on C8 equatorial; C22 on C21 axial; C23 on C21 equatorial; N12 on C13 equatorial	6.39
4	C1-S2-C3-C4 64°; S7-C8-S9-O10 -74°; C8-S9-N12-C13 68°; S9-N12-C13-C14 -130°	8.57
5	C1-S2-C3-C4 56°; S7-C8-S9-O10 -84°; C8-S9-N12-C13 64°; S9-N12-C13-C14 91°; C5 on C6 axial; S9 on C8 equatorial; C22 on C21 axial; C23 on C21 equatorial; N12 on C13 axial	8.67

C/C(O)=C/CC(=O)O:

conformer	shape	ΔE (kJ/mol)
1	C1-C2-O3-H12 158°; C2-C4-C5-C6 67°; C4-C5-C6-O7 -72°; C5-C6-O8-H16 -177°; hydrogen bond O3-H···O7 1.86 Å	0.00
2	C1-C2-O3-H12 159°; C2-C4-C5-C6 79°; C4-C5-C6-O7 101°; C5-C6-O8-H16 176°	7.84

COC(=O)CN(C)c1ncc(C)nc1C(=O)O:

conformer	shape	ΔE (kJ/mol)
1	C1-O2-C3-O4 -7°; O2-C3-C5-N6 -13°; C3-C5-N6-C7 85°; C5-N6-C8-N9 -145°; N13-C14-C15-O16 -169°; hydrogen bond O17-H···N13 1.92 Å	0.00
2	C1-O2-C3-O4 0°; O2-C3-C5-N6 32°; C3-C5-N6-C7 68°; C5-N6-C8-N9 138°; N13-C14-C15-O16 171°; hydrogen bond O17-H···N13 1.90 Å	1.77
3	C1-O2-C3-O4 1°; O2-C3-C5-N6 40°; C3-C5-N6-C7 62°; C5-N6-C8-N9 137°; N13-C14-C15-O16 171°; hydrogen bond O17-H···N13 1.90 Å	1.87
4	C1-O2-C3-O4 0°; O2-C3-C5-N6 164°; C3-C5-N6-C7 138°; C5-N6-C8-N9 -9°; N13-C14-C15-O16 166°; hydrogen bond O17-H···N13 1.93 Å	3.39
5	C1-O2-C3-O4 3°; O2-C3-C5-N6 16°; C3-C5-N6-C7 -86°; C5-N6-C8-N9 -6°; N13-C14-C15-O16 142°	9.87

OB(O)[C@@H]1CC[C@H]2CC[C@@H]2NC1:

conformer	shape	ΔE (kJ/mol)
1	H13-O1-B2-O3 -1°; O1-B2-O3-H14 180°; O1-B2-C4-C5 -80°	0.00
2	H13-O1-B2-O3 -1°; O1-B2-O3-H14 0°; O1-B2-C4-C5 179°	10.00
3	H13-O1-B2-O3 1°; O1-B2-O3-H14 0°; O1-B2-C4-C5 -158°	10.00
4	H13-O1-B2-O3 0°; O1-B2-O3-H14 -1°; O1-B2-C4-C5 102°	13.59